Calculated vibrations (gas phase, harmonic)

**CC(=O)OC/C=C/c1cccc(OC(C)=O)c1, C13H14O4**

Frequencies (harmonic, cm-1): 13, 22, 36, 45, 56, 70, 76, 87, 110, 133, 145, 239, 259, 276, 312, 324, 355, 424, 446, 453, 510, 538, 579, 601, 608, 625, 663, 688, 700, 774, 802, 848, 855, 881, 911, 925, 975, 988, 990, 1000, 1014, 1023, 1035, 1062, 1071, 1073, 1104, 1140, 1175, 1185, 1249, 1257, 1273, 1293, 1308, 1320, 1345, 1359, 1400, 1409, 1420, 1480, 1481, 1483, 1487, 1488, 1492, 1521, 1631, 1658, 1707, 1796, 1824, 3067, 3067, 3075, 3139, 3140, 3142, 3143, 3180, 3182, 3184, 3184, 3200, 3206, 3220
Zero-point energy: 6.697 eV
Entropy at 298.15 K (vibrations below 60 cm^-1 counted as 60): 573.9 J/(mol K)
Rotational constants (GHz): 0.789, 0.181, 0.156

**CC(=O)OC/C=C\c1cccc(OC(C)=O)c1, C13H14O4**

Frequencies (harmonic, cm-1): 15, 36, 40, 52, 63, 80, 86, 89, 114, 124, 189, 213, 272, 322, 330, 353, 400, 429, 448, 467, 514, 537, 586, 602, 612, 654, 675, 689, 713, 749, 796, 816, 862, 900, 921, 938, 958, 974, 991, 1002, 1008, 1019, 1035, 1060, 1070, 1073, 1098, 1105, 1180, 1180, 1249, 1250, 1263, 1273, 1316, 1321, 1347, 1394, 1409, 1415, 1443, 1472, 1480, 1481, 1488, 1488, 1502, 1524, 1632, 1654, 1690, 1800, 1822, 3064, 3065, 3088, 3139, 3142, 3146, 3152, 3181, 3181, 3183, 3195, 3199, 3214, 3225
Zero-point energy: 6.715 eV
Entropy at 298.15 K (vibrations below 60 cm^-1 counted as 60): 564.1 J/(mol K)
Rotational constants (GHz): 0.577, 0.331, 0.225

**C=C(CO/C=C/C)Cc1ccccc1, C13H16O**

Frequencies (harmonic, cm-1): 20, 25, 55, 89, 93, 127, 162, 204, 218, 260, 316, 335, 346, 407, 410, 439, 500, 512, 618, 629, 663, 711, 719, 760, 795, 842, 859, 879, 924, 931, 934, 950, 960, 987, 1000, 1004, 1019, 1023, 1050, 1054, 1066, 1099, 1137, 1171, 1191, 1198, 1228, 1230, 1261, 1314, 1322, 1330, 1343, 1364, 1365, 1404, 1425, 1461, 1482, 1490, 1491, 1508, 1510, 1532, 1633, 1652, 1707, 1713, 3004, 3031, 3050, 3060, 3092, 3100, 3113, 3143, 3168, 3175, 3185, 3187, 3191, 3194, 3206, 3232
Zero-point energy: 6.980 eV
Entropy at 298.15 K (vibrations below 60 cm^-1 counted as 60): 493.9 J/(mol K)
Rotational constants (GHz): 0.887, 0.440, 0.331

**NCOC(=O)c1cccc(Cc2ccccc2)c1, C15H15NO2**

Frequencies (harmonic, cm-1): 8, 18, 31, 60, 80, 88, 97, 183, 198, 211, 238, 304, 327, 349, 387, 410, 418, 434, 465, 494, 519, 563, 625, 630, 681, 702, 713, 757, 763, 798, 821, 831, 841, 859, 906, 930, 934, 936, 949, 953, 960, 987, 1005, 1008, 1018, 1019, 1050, 1098, 1104, 1130, 1172, 1184, 1193, 1195, 1199, 1223, 1231, 1261, 1302, 1314, 1337, 1342, 1352, 1366, 1388, 1426, 1470, 1483, 1491, 1518, 1524, 1533, 1633, 1638, 1651, 1655, 1680, 1767, 3038, 3082, 3096, 3156, 3168, 3170, 3175, 3185, 3195, 3197, 3199, 3206, 3215, 3540, 3631
Zero-point energy: 7.356 eV
Entropy at 298.15 K (vibrations below 60 cm^-1 counted as 60): 538.8 J/(mol K)
Rotational constants (GHz): 0.873, 0.179, 0.162

**CCC[C@H](Br)[S@](C)=O, C5H11BrOS**

Frequencies (harmonic, cm-1): 68, 83, 89, 138, 147, 206, 243, 251, 264, 292, 342, 404, 470, 627, 681, 758, 770, 891, 912, 948, 967, 1045, 1072, 1109, 1124, 1129, 1192, 1251, 1290, 1328, 1338, 1349, 1403, 1421, 1458, 1472, 1486, 1502, 1509, 1516, 3026, 3035, 3038, 3053, 3071, 3088, 3102, 3111, 3120, 3161, 3166
Zero-point energy: 4.248 eV
Entropy at 298.15 K (vibrations below 60 cm^-1 counted as 60): 433.5 J/(mol K)
Rotational constants (GHz): 1.083, 0.933, 0.573